Conformers (calculated, isolated molecules, atoms numbered as in the SMILES, hydrogens last, machine-learned potential, ±0.1 kcal/mol)

**C#CCC(=O)CCC(=O)[SiH3]**

conformer,shape,ΔE (kcal/mol)
1,C2-C3-C4-O5 -138°; C3-C4-C6-C7 149°; C4-C6-C7-C8 -65°; C6-C7-C8-O9 0°,0.00
2,C2-C3-C4-O5 -137°; C3-C4-C6-C7 146°; C4-C6-C7-C8 -65°; C6-C7-C8-O9 2°,0.01
3,C2-C3-C4-O5 136°; C3-C4-C6-C7 -150°; C4-C6-C7-C8 64°; C6-C7-C8-O9 3°,0.01
4,C2-C3-C4-O5 135°; C3-C4-C6-C7 -155°; C4-C6-C7-C8 64°; C6-C7-C8-O9 6°,0.07
5,C2-C3-C4-O5 -139°; C3-C4-C6-C7 180°; C4-C6-C7-C8 -61°; C6-C7-C8-O9 -54°,0.61

**O=Cc1ccc2cccc(-c3ccccc3)c2c1**

conformer,shape,ΔE (kcal/mol)
1,O1-C2-C3-C4 1°; C9-C10-C11-C12 -122°,0.00
2,O1-C2-C3-C4 0°; C9-C10-C11-C12 -90°,0.60
3,O1-C2-C3-C4 180°; C9-C10-C11-C12 -90°,1.89